## Proton affinities (computed, isolated molecules, 298.15 K, from a machine-learned potential, ±2 kJ/mol)

### CC(=O)COc1cccc(C(F)(F)F)c1

| ion formed | atom | proton affinity (kJ/mol) |
| --- | --- | --- |
| CC(=[OH+])COc1cccc(C(F)(F)F)c1 | O | 822 |
| CC(=O)C[OH+]c1cccc(C(F)(F)F)c1 | O | 802 |

### CC(=O)COc1cccc(C2CC2)c1

| ion formed | atom | proton affinity (kJ/mol) |
| --- | --- | --- |
| CC(=O)C[OH+]c1cccc(C2CC2)c1 | O | 835 |